Proton affinities (computed, isolated molecules, 298.15 K, ±0.02 eV)

COc1[nH]nnc1O

| ion formed | atom | proton affinity (eV) |
| --- | --- | --- |
| COc1[nH]n[nH+]c1O | N | 9.334 |
| COc1[nH][nH+]nc1O | N | 9.144 |
| COc1[nH]nnc1[OH2+] | O | 7.415 |
| C[OH+]c1[nH]nnc1O | O | 7.400 |

CP(C)C=CCCl

| ion formed | atom | proton affinity (eV) |
| --- | --- | --- |
| C[PH+](C)C=CCCl | P | 9.852 |

cyanomethyloxirane, N#CCC1CO1

| ion formed | atom | proton affinity (eV) |
| --- | --- | --- |
| [NH+]#CCC1CO1 | N | 8.147 |
| N#CCC1C[OH+]1 | O | 7.758 |

O=C(O)n1ccnc1

| ion formed | atom | proton affinity (eV) |
| --- | --- | --- |
| O=C(O)n1cc[nH+]c1 | N | 9.527 |
| OC(=[OH+])n1ccnc1 | O | 7.901 |

CCC1CCC(=O)N1

| ion formed | atom | proton affinity (eV) |
| --- | --- | --- |
| CCC1CCC(=[OH+])N1 | O | 9.357 |

COCc1cncs1

| ion formed | atom | proton affinity (eV) |
| --- | --- | --- |
| COCc1c[nH+]cs1 | N | 9.530 |
| C[OH+]Cc1cncs1 | O | 8.297 |

CS(=O)C(=S)CC#N

| ion formed | atom | proton affinity (eV) |
| --- | --- | --- |
| CS(=[OH+])C(=S)CC#N | O | 8.812 |

COC(C)(O)[SiH3]

| ion formed | atom | proton affinity (eV) |
| --- | --- | --- |
| C[OH+]C(C)(O)[SiH3] | O | 8.534 |